Calculated tautomeric equilibria (isolated molecules, 298.15 K, machine-learned potential, ±0.018 eV):

tautomer A: tautomer B | ΔH (A to B) (eV) | ΔG (A to B) (eV) | B at equilibrium (%)
O=NCC1CCC(C(F)F)C1: ON=CC1CCC(C(F)F)C1 | -0.693 | -0.669 | >99
O=NCC1CCC(S)O1: ON=CC1CCC(S)O1 | -0.633 | -0.623 | >99
O=NCC1CCC2CC12: ON=CC1CCC2CC12 | -0.688 | -0.677 | >99
O=NCC1CCCC1O: ON=CC1CCCC1O | -0.731 | -0.696 | >99
O=NCC1CCCCCC1: ON=CC1CCCCCC1 | -0.665 | -0.663 | >99
O=NCC1CCCCO1: ON=CC1CCCCO1 | -0.616 | -0.593 | >99
O=NCC1CCCCS1: ON=CC1CCCCS1 | -0.650 | -0.625 | >99
O=NCC1CCCN1: ON=CC1CCCN1 | -0.657 | -0.646 | >99
O=NCC1CCCNC1: ON=CC1CCCNC1 | -0.659 | -0.651 | >99